# Tautomeric equilibria (computed, isolated molecules, 298.15 K, from a machine-learned potential, ±0.5 kcal/mol)

| tautomer A | tautomer B | ΔH (A to B) (kcal/mol) | ΔG (A to B) (kcal/mol) |
| --- | --- | --- | --- |
| CC(=O)CNC(=O)CC=O | CC(O)=CN=C(O)C=CO | 17.9 | 19.9 |
| CC(=O)CNC(=O)CC=O | CC(O)=CNC(O)=CC=O | 15.7 | 17.3 |
| CC(=O)CNC(=O)CC=O | CC(O)=CN=C(O)CC=O | 17.7 | 18.8 |
| CC(=O)CNC(=O)CC=O | CC(O)=CNC(=O)CC=O | 5.4 | 7.4 |
| CC(=O)CNC(=O)CCN | CC(=O)CN=C(O)CCN | 13.1 | 13.0 |
| CC(=O)CNC(=O)CCN | CC(O)=CN=C(O)CCN | 15.0 | 15.7 |
| CC(=O)CNC(=O)CCN | C=C(O)CNC(O)=CCN | 33.4 | 34.0 |
| CC(=O)CNC(=O)CCN | CC(O)=CNC(=O)CCN | 8.4 | 8.7 |
| CC(=O)CNC(=O)CCc1ccccc1 | CC(=O)CNC(O)=CCc1ccccc1 | 25.2 | 26.7 |
| CC(=O)CNC(=O)CCc1ccccc1 | CC(O)=CNC(=O)CCc1ccccc1 | 5.4 | 7.6 |
| CC(=O)CNC(=O)CCc1ccccc1 | CC(O)=CNC(O)=CCc1ccccc1 | 31.4 | 32.9 |
| CC(=O)CNC(=O)CCc1ccccc1 | C=C(O)CN=C(O)CCc1ccccc1 | 24.9 | 27.3 |
| CC(=O)CNC(=O)CNC(C)=O | C=C(O)CNC(O)=CNC(C)=O | 34.4 | 35.1 |
| CC(=O)CNC(=O)CNC(C)=O | CC(=O)NCC(=O)NC=C(C)O | 6.7 | 7.2 |
| CC(=O)CNC(=O)CNC(C)=O | C=C(O)CNC(=O)CNC(=C)O | 37.3 | 38.5 |
| CC(=O)CNC(=O)CNC(C)=O | CC(=O)CN=C(O)CNC(C)=O | 13.5 | 13.3 |